Enthalpies of isomers of C14H29FN4O2, calculated (gas phase, 298.15 K, ±0.3 kcal/mol)

| isomer | ΔH relative to the lowest isomer listed (kcal/mol) |
| --- | --- |
| CCO[C@]1([C@H](CF)NN[C@@H]2CCCN2)CNCCCOC1 | 2.8 |
| CCO[C@]1([C@@H](CF)NN[C@H]2CCCN2)CNCCCOC1 | 1.4 |
| CCO[C@]1([C@@H](CF)NN[C@@H]2CCCN2)CNCCCOC1 | 0.9 |
| CCO[C@]1([C@H](CF)NN[C@H]2CCCN2)CNCCCOC1 | 0.0 |